## Conformers, computed (isolated molecules, atoms numbered as in the SMILES, hydrogens last, ±0.004 eV)

### CO[C@@]1([C@@H](C)n2cnnc2C(N)=O)C[C@@H](C)[C@@H]1C(C)=O

conformer: shape, relative energy (eV)
1: C1-O2-C3-C4 -164°; O2-C3-C4-C5 -51°; C3-C4-N6-C7 -73°; N9-C10-C11-N12 -6°; C10-C11-N12-H29 178°, 0.000
2: C1-O2-C3-C4 69°; O2-C3-C4-C5 54°; C3-C4-N6-C7 -74°; N9-C10-C11-N12 3°; C10-C11-N12-H29 4°, 0.123
3: C1-O2-C3-C4 93°; O2-C3-C4-C5 -54°; C3-C4-N6-C7 -72°; N9-C10-C11-N12 -8°; C10-C11-N12-H29 176°, 0.169
4: C1-O2-C3-C4 66°; O2-C3-C4-C5 49°; C3-C4-N6-C7 102°; N9-C10-C11-N12 -8°; C10-C11-N12-H29 173°, 0.205
5: C1-O2-C3-C4 -78°; O2-C3-C4-C5 -24°; C3-C4-N6-C7 -81°; N9-C10-C11-N12 -2°; C10-C11-N12-H29 0°, 0.205

### CO[C@@]1([C@@H](C)n2cnnc2C(N)=O)C[C@@H](C)[C@H]1C(C)=O

1: C1-O2-C3-C4 89°; O2-C3-C4-C5 -56°; C3-C4-N6-C7 -66°; N9-C10-C11-N12 -3°; C10-C11-N12-H29 178°, 0.000
2: C1-O2-C3-C4 63°; O2-C3-C4-C5 57°; C3-C4-N6-C7 -84°; N9-C10-C11-N12 4°; C10-C11-N12-H29 -180°, 0.015
3: C1-O2-C3-C4 -70°; O2-C3-C4-C5 -157°; C3-C4-N6-C7 -64°; N9-C10-C11-N12 -1°; C10-C11-N12-H29 -180°, 0.062
4: C1-O2-C3-C4 53°; O2-C3-C4-C5 69°; C3-C4-N6-C7 -84°; N9-C10-C11-N12 4°; C10-C11-N12-H29 7°, 0.097
5: C1-O2-C3-C4 -80°; O2-C3-C4-C5 171°; C3-C4-N6-C7 89°; N9-C10-C11-N12 15°; C10-C11-N12-H29 -170°, 0.146

### CO[C@@]1([C@@H](C)n2cnnc2C(N)=O)C[C@H](C)[C@H]1C(C)=O

1: C1-O2-C3-C4 -156°; O2-C3-C4-C5 -54°; C3-C4-N6-C7 -71°; N9-C10-C11-N12 -4°; C10-C11-N12-H29 177°, 0.000
2: C1-O2-C3-C4 -178°; O2-C3-C4-C5 -53°; C3-C4-N6-C7 -74°; N9-C10-C11-N12 -7°; C10-C11-N12-H29 177°, 0.066
3: C1-O2-C3-C4 -158°; O2-C3-C4-C5 62°; C3-C4-N6-C7 -86°; N9-C10-C11-N12 3°; C10-C11-N12-H29 -3°, 0.076
4: C1-O2-C3-C4 57°; O2-C3-C4-C5 63°; C3-C4-N6-C7 -80°; N9-C10-C11-N12 6°; C10-C11-N12-H29 -174°, 0.091

### CO[C@@]1([C@H](C)n2cnnc2C(N)=O)C[C@@H](C)[C@@H]1C(C)=O

1: C1-O2-C3-C4 175°; O2-C3-C4-C5 56°; C3-C4-N6-C7 59°; N9-C10-C11-N12 -11°; C10-C11-N12-H29 0°, 0.000
2: C1-O2-C3-C4 168°; O2-C3-C4-C5 53°; C3-C4-N6-C7 55°; N9-C10-C11-N12 4°; C10-C11-N12-H29 -1°, 0.081
3: C1-O2-C3-C4 -69°; O2-C3-C4-C5 -65°; C3-C4-N6-C7 87°; N9-C10-C11-N12 1°; C10-C11-N12-H29 180°, 0.100
4: C1-O2-C3-C4 120°; O2-C3-C4-C5 59°; C3-C4-N6-C7 73°; N9-C10-C11-N12 7°; C10-C11-N12-H29 -174°, 0.122
5: C1-O2-C3-C4 58°; O2-C3-C4-C5 171°; C3-C4-N6-C7 27°; N9-C10-C11-N12 -3°; C10-C11-N12-H29 179°, 0.147